Calculated electron affinities of radicals (isolated molecules, 298.15 K, machine-learned potential, ±2 kJ/mol)

radical: anion; electron affinity (kJ/mol)
[C]#Cc1cccc(CCCN)c1: [C-]#Cc1cccc(CCCN)c1; 307
C#Cc1cccc(CCC[NH])c1: C#Cc1cccc(CCC[NH-])c1; 104
[C]#Cc1cccc(CCN)c1: [C-]#Cc1cccc(CCN)c1; 312
C#Cc1cccc(CC[NH])c1: C#Cc1cccc(CC[NH-])c1; 106
[C]#Cc1cccc(CCS(C)(=O)=O)c1: [C-]#Cc1cccc(CCS(C)(=O)=O)c1; 340
C#Cc1cccc(C[CH]S(C)(=O)=O)c1: C#Cc1cccc(C[CH-]S(C)(=O)=O)c1; 216
C#Cc1cccc(CCS([CH2])(=O)=O)c1: C#Cc1cccc(CCS([CH2-])(=O)=O)c1; 232
[C]#Cc1cccc(CCSC)c1: [C-]#Cc1cccc(CCSC)c1; 317
[C]#Cc1cccc(CC[N+](=O)[O-])c1: [C-]#Cc1cccc(CC[N+](=O)[O-])c1; 332
[C]#Cc1cccc(CCc2ccccc2)c1: [C-]#Cc1cccc(CCc2ccccc2)c1; 308
C=CCCc1cccc(C([O])=O)c1: C=CCCc1cccc(C(=O)[O-])c1; 349